Bond dissociation enthalpy by substituent (calculated, isolated molecules, 298.15 K, from a machine-learned potential, ±0.02 eV)

substituent     molecule                  product                            bond dissociation enthalpy (eV)
carboxy         COC(O)(CC(=O)O)C(F)F      [CH3] + [O]C(O)(CC(=O)O)C(F)F      3.724
acetamido       COC(O)(CNC(C)=O)C(F)F     [CH3] + CC(=O)NCC([O])(O)C(F)F     3.705
methylsulfonyl  COC(O)(CS(C)(=O)=O)C(F)F  [CH3] + CS(=O)(=O)CC([O])(O)C(F)F  3.811
cyanomethyl     COC(O)(CCC#N)C(F)F        [CH3] + N#CCCC([O])(O)C(F)F        3.768
H               COC(C)(O)C(F)F            [CH3] + CC([O])(O)C(F)F            3.710
formyl          COC(O)(CC=O)C(F)F         [CH3] + [O]C(O)(CC=O)C(F)F         3.746